Enthalpies of isomers (computed, gas phase, 298.15 K):

C9H12N4O (±1 kJ/mol)

isomer: enthalpy above the lowest of these (kJ/mol)
- c1nnc2c(n1)CN[C@H]1CCOC[C@@H]21: 7
- c1nnc2c(n1)CN[C@H]1CCOC[C@H]21: 0

C12H11F4N5O2S (±1.4 kJ/mol)

- C[C@]1(NS(=O)(=O)c2ncn[nH]2)C[C@H](F)c2nc(C(F)(F)F)ccc21: 0
- C[C@]1(NS(=O)(=O)c2ncn[nH]2)C[C@@H](F)c2nc(C(F)(F)F)ccc21: 6

C6H6N2 (±1.5 kJ/mol)

- C#CN1C=CNC=C1: 253
- c1cnc2c(n1)CC2: 60
- CC#CCC(=N)C#N: 153
- C=Cc1cncnc1: 0
- c1cc2c(nn1)CC2: 139

C9H11NOS (±0.9 kJ/mol)

- C=C[C@H](S/C=C\CC#N)[C@H]1CO1: 0
- C=C[C@H](S/C=C\CC#N)[C@@H]1CO1: 2
- C=C[C@H](S/C=C/CC#N)[C@H]1CO1: 0
- C=C[C@H](S/C=C/CC#N)[C@@H]1CO1: 3

C7H10BrF (±0.8 kJ/mol)

- C=C[C@H](F)C[C@@H](Br)C=C: 0
- C=C[C@H](Br)C[C@H](F)C=C: 1

C11H25N3O2Si (±1.1 kJ/mol)

- CN[C@H]1CC[C@]2(NO[Si](C)(C)C)NOC[C@@H]2C1: 0
- CN[C@H]1CC[C@@]2(NO[Si](C)(C)C)NOC[C@H]2C1: 1
- CN[C@H]1CC[C@@]2(NO[Si](C)(C)C)NOC[C@@H]2C1: 22
- CN[C@H]1CC[C@]2(NO[Si](C)(C)C)NOC[C@H]2C1: 19

C10H11F2NO (±3 kJ/mol)

- O/N=C(\CCc1ccccc1)C(F)F: 161
- C/N=C(\COc1ccccc1)C(F)F: 130
- N=C(Cc1ccc(F)cc1)OCCF: 66
- Nc1ccc(CC(=O)CC(F)F)cc1: 0

C7H13ClO (±0.8 kJ/mol)

- CC(C)[C@H]1CO[C@@H](Cl)C1: 3
- CC(C)[C@H]1CO[C@H](Cl)C1: 0